# Geometry, calculated (gas phase, Å, at the energy minimum)

41
C14H18N2O6S
H -2.4141 4.1846 -0.7214
H 1.0804 -1.3678 3.8207
C 0.0673 0.5093 -0.7436
C -0.5114 -1.7398 -2.7980
H 4.1885 3.0391 1.4119
H -1.7275 -0.9002 -4.3821
O -4.0506 0.9558 -0.0659
H -0.2291 1.5124 -0.4214
C -2.3200 -0.1709 -1.2847
C -3.0246 1.0395 -0.6877
H -3.0221 -1.0007 -1.1390
C 0.2546 -0.8609 1.9286
C 4.7459 0.9548 1.4841
N 2.5402 1.8512 1.6734
O -2.3925 2.1829 -0.9529
H 0.3213 -1.0894 -3.0653
C 3.8483 2.0169 1.5168
H -0.3115 -2.3605 3.3570
O 0.6596 -2.4094 -0.7783
C 2.1393 0.5856 1.7979
N 2.8912 -0.5079 1.8042
H 5.8048 1.1078 1.3510
H 0.8820 -1.5213 1.3419
O 1.1881 0.2838 -1.1491
H 4.8222 -1.1932 1.6380
H -0.3337 -2.7191 -3.2436
H -0.5567 -0.6922 3.9136
C 0.0994 -1.3534 3.3495
H -1.3158 -2.6419 -1.0180
O 0.8086 0.4658 1.9273
C 4.2026 -0.3060 1.6390
C -0.9861 -0.5792 -0.6093
C -3.0385 3.3505 -0.4247
H 1.3288 -1.7466 -0.9886
H -2.6349 -1.8559 -3.1969
C -1.8049 -1.1517 -3.3280
H -3.1062 3.2810 0.6575
O -2.1210 0.0646 -2.6574
S -1.3795 -0.7609 1.1669
H -4.0363 3.4447 -0.8437
C -0.5560 -1.9013 -1.2798
SMILES: COC(=O)[C@H]1OCC[C@@H](O)[C@]1(C=O)S[C@H](C)Oc1ncccn1